**Isomers, computed (isolated molecules, 298.15 K, machine-learned potential, ±0.3 kcal/mol)**

C11H15ClN4O5S3

isomer: relative enthalpy (kcal/mol)
Nc1cccc(/C=N/O)c1NS(=O)(=O)[C@@]1(S(N)(=O)=O)SCC[C@H]1Cl: 4.2
Nc1cccc(/C=N\O)c1NS(=O)(=O)[C@@]1(S(N)(=O)=O)SCC[C@H]1Cl: 2.6
Nc1cccc(/C=N\O)c1NS(=O)(=O)[C@@]1(S(N)(=O)=O)SCC[C@@H]1Cl: 0.4
Nc1cccc(/C=N/O)c1NS(=O)(=O)[C@@]1(S(N)(=O)=O)SCC[C@@H]1Cl: 0.0

C5H12N2O

CO[C@@H]1N[C@@H]1N(C)C: 2.6
CO[C@@H]1N[C@H]1N(C)C: 0.0

C10H12BNO4

N#Cc1ccc([C@@H](O)[C@@H](O)CB(O)O)cc1: 2.0
N#Cc1ccc([C@@H](O)[C@H](O)CB(O)O)cc1: 0.0